Computed enthalpies of homolysis (isolated molecules, 298.15 K, some bonds left out, ±2 kJ/mol)

**CC(=O)NC(O)C(=O)OCCN**

bond	radicals formed	enthalpy of homolysis (kJ/mol)
C-H	CC(=O)N[C](O)C(=O)OCCN + hydrogen atom ([H])	332.9
C-O	CC(=O)N[CH]C(=O)OCCN + hydroxyl radical ([OH])	343.8
C-C	[CH2]OC(=O)C(O)NC(C)=O + [CH2]N	351.1
C-N	CC([NH])=O + NCCOC(=O)[CH]O	352.2
C-C	CC(=O)N[CH]O + NCCO[C]=O	356.7
C-N	[CH2]COC(=O)C(O)NC(C)=O + amino radical ([NH2])	365.8
C-C	methyl radical ([CH3]) + NCCOC(=O)C(O)N[C]=O	380.3
C-H	CC(=O)NC(O)C(=O)OC[CH]N + hydrogen atom ([H])	385.3
C-O	CC(=O)NC(O)C([O])=O + [CH2]CN	388.7
C-N	acetyl radical (C[C]=O) + [NH]C(O)C(=O)OCCN	406.1
C-H	CC(=O)NC(O)C(=O)O[CH]CN + hydrogen atom ([H])	419.6
C-H	[CH2]C(=O)NC(O)C(=O)OCCN + hydrogen atom ([H])	420.2
N-H	CC(=O)NC(O)C(=O)OCC[NH] + hydrogen atom ([H])	423.0
C-O	CC(=O)NC(O)[C]=O + NCC[O]	428.0
N-H	CC(=O)[N]C(O)C(=O)OCCN + hydrogen atom ([H])	455.0
O-H	CC(=O)NC([O])C(=O)OCCN + hydrogen atom ([H])	458.8

**N#CCC1C=C1CCO**

bond	radicals formed	enthalpy of homolysis (kJ/mol)
C-C	[CH2]C1=CC1CC#N + [CH2]O	312.8
C-C	[CH2]C#N + OCCC1=C[CH]1	358.1
C-H	N#CCC1C=C1[CH]CO + hydrogen atom ([H])	361.1
C-H	N#C[CH]C1C=C1CCO + hydrogen atom ([H])	374.7
C-H	N#CCC1C=C1C[CH]O + hydrogen atom ([H])	401.7
C-O	[CH2]CC1=CC1CC#N + hydroxyl radical ([OH])	406.0
C-H	N#CC[C]1C=C1CCO + hydrogen atom ([H])	415.8
C-C	N#CCC1[C]=C1 + [CH2]CO	440.2
O-H	N#CCC1C=C1CC[O] + hydrogen atom ([H])	445.9
C-H	N#CCC1[C]=C1CCO + hydrogen atom ([H])	455.3
C-C	[C]#N + [CH2]C1C=C1CCO	497.0

**NC(=O)c1ccc2ccc(C=O)cc2n1**

bond	radicals formed	enthalpy of homolysis (kJ/mol)
C-H	NC(=O)c1ccc2ccc([C]=O)cc2n1 + hydrogen atom ([H])	382.5
C-C	N[C]=O + O=Cc1ccc2cc[c]nc2c1	414.1
C-C	NC(=O)c1ccc2cc[c]cc2n1 + formyl radical ([CH]=O)	414.5
C-N	amino radical ([NH2]) + O=[C]c1ccc2ccc(C=O)cc2n1	439.8
C-H	NC(=O)c1c[c]c2ccc(C=O)cc2n1 + hydrogen atom ([H])	472.5
C-H	NC(=O)c1ccc2[c]cc(C=O)cc2n1 + hydrogen atom ([H])	473.7
C-H	NC(=O)c1ccc2c[c]c(C=O)cc2n1 + hydrogen atom ([H])	480.5
C-H	NC(=O)c1ccc2ccc(C=O)[c]c2n1 + hydrogen atom ([H])	483.3
C-H	NC(=O)c1[c]cc2ccc(C=O)cc2n1 + hydrogen atom ([H])	484.8
N-H	[NH]C(=O)c1ccc2ccc(C=O)cc2n1 + hydrogen atom ([H])	487.2

**CC#CC(C)O[N+](=O)[O-]**

bond	radicals formed	enthalpy of homolysis (kJ/mol)
N-O	CC#CC(C)[O] + O=[N+][O-]	177.9
C-O	CC#C[CH]C + [O][N+](=O)[O-]	294.6
C-C	CC#C[CH]O[N+](=O)[O-] + methyl radical ([CH3])	336.9
C-H	[CH2]C#CC(C)O[N+](=O)[O-] + hydrogen atom ([H])	383.5
C-H	[CH2]C(C#CC)O[N+](=O)[O-] + hydrogen atom ([H])	434.8
C-C	methyl radical ([CH3]) + [C]#CC(C)O[N+](=O)[O-]	531.7